Vibrations (computed, gas phase, harmonic)

**NC[C@]1(Cl)C[C@H]1/C(=N\O)SC(N)=O, C6H10ClN3O2S**

Frequencies (harmonic, cm-1): 31, 40, 56, 80, 88, 124, 137, 176, 192, 254, 280, 288, 299, 335, 354, 380, 419, 453, 462, 468, 489, 551, 617, 635, 668, 686, 740, 820, 860, 893, 915, 968, 998, 1021, 1070, 1091, 1100, 1113, 1181, 1217, 1218, 1278, 1289, 1350, 1368, 1405, 1418, 1483, 1504, 1627, 1655, 1666, 1776, 3021, 3094, 3144, 3184, 3242, 3535, 3593, 3623, 3728, 3836
Zero-point energy: 108.1 kcal/mol
Entropy at 298.15 K (vibrations below 60 cm^-1 counted as 60): 513.8 J/(mol K)
Rotational constants (GHz): 0.905, 0.418, 0.393

**CN1SCCC[C@H]2CC[C@@H](C(=O)N[C@]34CC[C@H]3CCNC4)C[C@H]21, C18H31N3OS**

Frequencies (harmonic, cm-1): 9, 25, 32, 66, 84, 96, 111, 138, 150, 156, 174, 186, 195, 238, 252, 259, 274, 287, 302, 316, 337, 350, 357, 385, 394, 407, 418, 436, 438, 474, 482, 486, 525, 543, 604, 638, 680, 685, 706, 730, 765, 778, 796, 822, 825, 832, 849, 858, 868, 884, 902, 926, 939, 958, 959, 967, 971, 981, 997, 1002, 1016, 1026, 1038, 1050, 1069, 1075, 1096, 1106, 1112, 1116, 1132, 1136, 1142, 1148, 1165, 1183, 1187, 1192, 1201, 1206, 1220, 1225, 1231, 1237, 1259, 1262, 1275, 1279, 1281, 1286, 1302, 1309, 1319, 1334, 1336, 1343, 1348, 1352, 1359, 1362, 1374, 1380, 1386, 1392, 1398, 1402, 1414, 1422, 1447, 1454, 1480, 1481, 1484, 1488, 1495, 1496, 1498, 1502, 1502, 1507, 1513, 1514, 1537, 1553, 1722, 2917, 2972, 3007, 3014, 3018, 3019, 3027, 3033, 3033, 3041, 3041, 3048, 3056, 3059, 3063, 3067, 3069, 3070, 3081, 3086, 3087, 3090, 3094, 3097, 3102, 3105, 3113, 3129, 3147, 3524, 3635
Zero-point energy: 303.5 kcal/mol
Entropy at 298.15 K (vibrations below 60 cm^-1 counted as 60): 637.0 J/(mol K)
Rotational constants (GHz): 0.541, 0.107, 0.100

**CN1SCCC[C@H]2CC[C@@H](C(=O)N[C@]34CC[C@H]3CCNC4)C[C@@H]21, C18H31N3OS**

Frequencies (harmonic, cm-1): 2, 26, 48, 56, 70, 97, 118, 130, 154, 168, 181, 187, 199, 220, 250, 259, 273, 291, 301, 308, 324, 349, 371, 381, 387, 425, 430, 443, 472, 484, 490, 501, 510, 515, 602, 620, 637, 651, 673, 725, 738, 772, 790, 809, 827, 837, 857, 864, 886, 890, 899, 917, 937, 940, 952, 964, 982, 987, 988, 1008, 1013, 1038, 1045, 1068, 1084, 1090, 1096, 1116, 1118, 1129, 1132, 1136, 1147, 1162, 1166, 1172, 1186, 1190, 1199, 1214, 1231, 1246, 1248, 1252, 1258, 1260, 1271, 1282, 1290, 1296, 1305, 1315, 1316, 1321, 1336, 1348, 1348, 1362, 1366, 1366, 1375, 1385, 1386, 1390, 1393, 1400, 1402, 1422, 1451, 1464, 1475, 1478, 1485, 1487, 1488, 1493, 1498, 1498, 1510, 1510, 1515, 1520, 1533, 1543, 1717, 2997, 3006, 3008, 3020, 3022, 3024, 3025, 3026, 3029, 3029, 3033, 3038, 3046, 3052, 3055, 3065, 3070, 3073, 3075, 3077, 3079, 3083, 3084, 3085, 3090, 3107, 3126, 3132, 3134, 3512, 3640
Zero-point energy: 303.6 kcal/mol
Entropy at 298.15 K (vibrations below 60 cm^-1 counted as 60): 638.7 J/(mol K)
Rotational constants (GHz): 0.575, 0.104, 0.096

**NC(=O)[C@H]1CCC[C@@H]1O, C6H11NO2**

Frequencies (harmonic, cm-1): 48, 56, 200, 206, 279, 294, 350, 383, 405, 464, 547, 587, 606, 636, 720, 788, 853, 930, 938, 947, 998, 1057, 1071, 1105, 1111, 1151, 1170, 1206, 1227, 1258, 1295, 1303, 1323, 1336, 1345, 1379, 1416, 1425, 1497, 1501, 1521, 1634, 1765, 2998, 3043, 3052, 3054, 3076, 3100, 3114, 3134, 3574, 3717, 3845
Zero-point energy: 108.7 kcal/mol
Entropy at 298.15 K (vibrations below 60 cm^-1 counted as 60): 389.6 J/(mol K)
Rotational constants (GHz): 2.356, 1.473, 0.982

**CCOB(O)/C=C(/COc1ccc(S)nn1)Oc1conn1, C11H13BN4O5S**

Frequencies (harmonic, cm-1): 14, 22, 29, 37, 43, 65, 78, 84, 106, 111, 133, 151, 181, 223, 242, 253, 271, 294, 326, 332, 353, 384, 403, 420, 426, 452, 489, 516, 530, 550, 559, 612, 630, 633, 672, 689, 704, 714, 762, 787, 798, 809, 815, 827, 848, 890, 901, 908, 921, 975, 992, 1016, 1020, 1042, 1049, 1051, 1101, 1112, 1129, 1136, 1157, 1169, 1196, 1214, 1259, 1285, 1297, 1321, 1327, 1332, 1351, 1378, 1389, 1397, 1421, 1422, 1458, 1467, 1491, 1493, 1505, 1540, 1589, 1636, 1648, 1713, 2710, 3037, 3053, 3093, 3100, 3119, 3130, 3158, 3174, 3202, 3223, 3308, 3882
Zero-point energy: 159.1 kcal/mol
Entropy at 298.15 K (vibrations below 60 cm^-1 counted as 60): 635.9 J/(mol K)
Rotational constants (GHz): 0.345, 0.214, 0.171

**NCc1cnc([N+](=O)[O-])cn1, C5H6N4O2**

Frequencies (harmonic, cm-1): 30, 50, 89, 170, 223, 274, 300, 359, 420, 465, 493, 540, 628, 658, 721, 783, 816, 856, 884, 942, 974, 995, 1042, 1093, 1176, 1182, 1213, 1255, 1296, 1325, 1380, 1384, 1422, 1494, 1500, 1587, 1603, 1640, 1669, 3026, 3074, 3223, 3230, 3514, 3604
Zero-point energy: 78.1 kcal/mol
Entropy at 298.15 K (vibrations below 60 cm^-1 counted as 60): 408.3 J/(mol K)
Rotational constants (GHz): 3.553, 0.602, 0.521